Distorted molecules: calculated positions (Å), relaxed positions (Å), forces (eV/Å, ±0.009) and work on the way back, half of force times distance (eV); atoms in the order of the SMILES, hydrogens last

CC(C)(C)NC(=O)NCCl:

23
positions, relaxed positions, forces, work
C -1.49 0.01 1.51 -1.47 -0.01 1.48 0.41 0.54 2.94 -0.05
C -0.02 -0.31 1.26 -0.01 -0.36 1.21 1.10 -1.96 -2.73 0.12
C 0.22 -1.87 1.12 0.15 -1.87 1.02 3.07 2.80 -9.99 0.39
C 0.87 0.03 2.38 0.85 0.11 2.38 3.22 3.56 -4.15 0.11
N 0.46 0.48 -0.02 0.46 0.37 0.03 -0.98 -1.51 2.35 0.14
C 0.02 0.20 -1.25 -0.03 0.18 -1.22 -3.41 -1.52 -1.25 0.08
O -1.03 -0.45 -1.53 -1.00 -0.49 -1.49 3.29 1.67 0.89 0.03
N 0.82 0.84 -2.25 0.70 0.84 -2.21 -5.85 -11.71 -2.34 0.30
C 0.14 0.98 -3.40 0.10 1.00 -3.49 -2.64 -2.02 -4.65 0.24
Cl -1.05 2.38 -3.51 -1.05 2.40 -3.57 0.21 -0.12 0.38 -0.01
H -1.88 -0.49 2.55 -1.81 -0.52 2.39 0.95 1.15 -2.63 0.23
H -1.53 1.12 1.60 -1.58 1.06 1.62 -0.21 -0.67 0.27 0.03
H -2.08 -0.24 0.68 -2.10 -0.33 0.65 -0.67 -0.66 -0.71 0.05
H -0.28 -2.22 0.11 -0.43 -2.21 0.17 0.24 0.74 2.02 0.05
H 1.30 -2.24 0.77 1.20 -2.12 0.85 -1.82 1.16 1.83 0.23
H -0.22 -2.30 1.83 -0.18 -2.40 1.92 -2.68 -3.60 5.54 0.38
H 1.96 -0.06 2.28 1.90 -0.12 2.20 -0.13 -1.20 -0.74 0.07
H 0.91 1.05 2.55 0.75 1.19 2.52 -0.87 2.51 0.68 0.24
H 0.60 -0.41 3.18 0.54 -0.39 3.29 -1.94 -3.20 5.66 0.34
H 1.42 0.74 -0.02 1.40 0.74 0.10 0.90 0.25 0.48 0.02
H 1.16 1.54 -1.92 1.26 1.63 -1.91 5.73 11.17 4.78 0.81
H 0.80 1.18 -4.25 0.85 1.19 -4.24 0.03 0.06 0.16 0.00
H -0.55 0.01 -3.70 -0.48 0.11 -3.71 2.04 2.55 1.21 0.19

Sum of the work: 4.00 eV. Energy above the relaxed shape: 3.88 eV

C=C[C@H](OC(=O)CCl)c1ccc(C#N)cc1:

26
positions, relaxed positions, forces, work
C -0.80 2.88 1.57 -0.78 2.88 1.52 1.49 0.64 -2.32 0.07
C -0.64 1.59 1.80 -0.63 1.59 1.78 0.65 -0.08 -0.37 0.01
C 0.35 0.70 1.09 0.33 0.67 1.09 0.13 -1.13 0.86 0.02
O 1.03 1.44 0.06 1.02 1.44 0.08 0.20 0.03 0.58 0.00
C 2.24 1.01 -0.26 2.23 0.99 -0.27 0.54 -2.65 0.54 0.02
O 2.77 -0.02 0.22 2.76 0.01 0.19 -0.96 2.54 -1.06 0.06
C 2.85 1.80 -1.39 2.85 1.80 -1.38 0.39 0.17 0.91 0.00
Cl 2.55 3.53 -1.24 2.53 3.54 -1.27 -0.04 0.28 -0.08 0.00
C -0.35 -0.50 0.44 -0.35 -0.50 0.44 -0.02 0.59 0.07 0.00
C 0.10 -1.79 0.67 0.10 -1.80 0.67 -0.31 -0.60 -0.02 0.00
C -0.54 -2.88 0.09 -0.53 -2.88 0.06 -0.29 1.40 -0.65 0.01
C -1.62 -2.64 -0.80 -1.61 -2.66 -0.79 0.54 -1.79 0.49 0.02
C -2.25 -3.79 -1.41 -2.26 -3.77 -1.43 -1.24 -1.57 -1.24 0.00
N -2.79 -4.69 -1.94 -2.78 -4.67 -1.94 1.23 1.91 1.21 0.03
C -2.08 -1.37 -1.06 -2.06 -1.36 -1.04 2.11 1.89 2.09 0.05
C -1.43 -0.27 -0.41 -1.44 -0.29 -0.42 -0.21 -2.12 -0.67 0.03
H -1.50 3.50 2.04 -1.50 3.47 2.07 -0.98 0.46 0.93 0.01
H -0.23 3.41 0.75 -0.19 3.38 0.76 -0.46 -0.83 1.11 0.01
H -1.23 1.10 2.54 -1.22 1.11 2.55 -0.22 -0.32 0.40 0.00
H 1.10 0.25 1.84 1.07 0.30 1.79 -0.87 0.89 -1.11 0.06
H 3.91 1.64 -1.37 3.92 1.64 -1.36 0.41 -0.06 -0.02 0.00
H 2.47 1.47 -2.34 2.45 1.44 -2.33 -0.44 -0.30 -0.53 0.01
H 0.95 -1.98 1.31 0.95 -1.96 1.31 0.19 0.12 0.11 0.00
H -0.17 -3.87 0.23 -0.18 -3.89 0.24 0.02 -0.55 0.14 0.01
H -2.88 -1.20 -1.68 -2.90 -1.20 -1.70 -1.54 0.23 -1.29 0.03
H -1.75 0.72 -0.62 -1.79 0.72 -0.59 -0.32 0.84 -0.07 0.01

Sum of the work: 0.45 eV. Energy above the relaxed shape: 0.46 eV

CSC[C@H](Br)C(=O)O:

15
positions, relaxed positions, forces, work
C -2.35 0.52 -0.65 -2.17 0.49 -0.75 10.34 -2.01 -4.33 1.18
S -1.35 0.99 0.71 -1.29 1.09 0.72 1.50 1.12 2.85 0.12
C 0.53 1.17 0.28 0.40 1.22 0.07 -7.77 8.85 -9.80 1.76
C 1.24 0.16 0.64 1.26 0.13 0.66 7.46 -7.67 8.36 0.27
Br 3.24 0.36 0.04 3.12 0.37 0.10 -1.32 -0.15 0.35 0.09
C 0.88 -1.29 0.39 0.86 -1.25 0.20 -0.46 8.78 -5.94 0.74
O 0.56 -1.39 -0.72 0.37 -1.49 -0.87 -3.38 -0.63 -7.88 0.94
O 1.08 -2.25 1.00 1.15 -2.18 1.12 3.65 -5.49 11.78 0.64
H -2.21 1.22 -1.44 -2.13 1.24 -1.54 -0.58 0.52 -0.50 0.01
H -1.71 -0.49 -1.03 -1.75 -0.45 -1.09 -2.29 2.22 0.61 0.07
H -3.22 0.32 -0.36 -3.20 0.35 -0.44 -6.98 -1.48 2.29 -0.18
H 0.84 2.32 0.22 0.80 2.19 0.34 -0.41 -2.98 1.11 0.27
H 0.41 0.97 -0.94 0.38 1.14 -1.01 0.10 0.76 2.34 -0.02
H 1.32 0.15 1.72 1.29 0.17 1.75 0.92 0.51 0.69 0.00
H 0.93 -3.09 0.69 0.90 -3.03 0.74 -0.78 -2.33 -1.94 -0.11

Sum of the work: 5.78 eV. Energy above the relaxed shape: 5.60 eV

F[C@H]1CC[C@H](Cc2ccccc2)C1:

28
positions, relaxed positions, forces, work
F -1.60 -2.79 2.34 -1.66 -2.70 2.22 -1.01 0.87 -2.49 0.22
C -1.88 -2.70 0.82 -1.78 -2.75 0.83 6.38 -7.44 2.53 0.52
C -2.39 -1.60 0.26 -2.56 -1.51 0.36 -8.27 7.48 2.12 1.15
C -1.35 -0.44 -0.07 -1.50 -0.52 -0.16 -5.11 -1.15 -6.86 0.74
C -0.10 -1.08 0.14 -0.15 -1.09 0.29 -5.96 -4.20 9.13 0.85
C 1.05 -0.71 -0.34 1.04 -0.61 -0.54 -2.10 9.63 -10.46 1.54
C 1.09 0.98 -0.32 1.26 0.87 -0.43 1.63 -5.38 0.82 0.39
C 0.78 1.79 -1.34 0.79 1.75 -1.41 -1.75 2.42 -4.66 0.11
C 1.06 3.25 -1.28 0.95 3.12 -1.27 -2.82 -4.61 1.06 0.46
C 1.59 3.62 0.03 1.60 3.64 -0.16 -6.29 6.72 -11.73 1.15
C 2.19 2.80 0.64 2.09 2.78 0.82 7.32 -9.04 13.48 0.94
C 1.85 1.46 0.67 1.92 1.40 0.68 2.45 -2.36 3.17 0.17
C -0.45 -2.70 0.22 -0.39 -2.59 0.23 2.38 3.48 2.49 0.28
H -2.28 -3.71 0.61 -2.27 -3.69 0.60 -0.59 0.76 0.36 0.00
H -3.37 -1.86 -0.35 -3.27 -1.78 -0.41 2.38 0.80 0.20 0.15
H -3.12 -1.17 1.23 -3.12 -1.12 1.20 1.64 -0.76 -2.20 0.01
H -1.73 0.60 0.17 -1.67 0.50 0.19 1.11 -1.27 0.20 0.10
H -1.54 -0.54 -1.35 -1.52 -0.49 -1.26 0.64 1.03 2.67 0.15
H -0.09 -0.77 1.29 0.02 -0.81 1.33 0.71 -1.06 -0.94 0.04
H 1.90 -1.09 -0.27 1.94 -1.14 -0.21 7.51 -3.56 1.79 0.29
H 0.92 -0.79 -1.70 0.87 -0.89 -1.58 0.34 -0.11 3.11 0.18
H 0.25 1.26 -2.31 0.28 1.35 -2.28 1.36 1.76 2.39 0.14
H 0.45 3.75 -2.05 0.58 3.78 -2.04 1.07 0.66 0.77 0.08
H 1.88 4.56 -0.02 1.74 4.71 -0.06 0.89 4.88 0.86 0.29
H 2.77 3.04 1.69 2.60 3.17 1.68 -0.98 0.12 -2.87 0.11
H 2.34 0.68 1.55 2.30 0.74 1.45 -1.47 2.40 -2.65 0.23
H 0.41 -3.01 0.84 0.35 -3.19 0.75 -1.01 -0.78 -0.08 0.10
H -0.27 -2.98 -0.75 -0.42 -2.92 -0.82 -0.45 -1.29 -2.22 0.07

Sum of the work: 10.46 eV. Energy above the relaxed shape: 10.85 eV

N[C@H](C(=O)NC[N+](=O)[O-])c1ccc(Cl)cc1:

26
positions, relaxed positions, forces, work
N 2.05 -0.62 0.08 2.03 -0.55 0.14 -3.76 -0.07 0.39 0.05
C 0.84 0.41 0.33 1.05 0.52 0.29 14.74 3.91 -10.65 1.98
C 0.10 0.09 1.25 0.00 0.12 1.33 -15.93 -1.40 16.02 1.42
O -0.65 0.92 1.97 -0.60 0.93 1.99 3.59 -1.81 -2.89 0.05
N -0.29 -1.19 1.48 -0.23 -1.23 1.39 8.09 -1.14 -8.66 0.66
C -0.95 -1.66 2.45 -0.98 -1.75 2.46 -5.81 -5.63 5.75 0.37
N -0.25 -1.92 3.79 -0.15 -1.88 3.74 5.10 1.44 0.92 0.26
O 1.06 -1.63 3.66 1.04 -1.59 3.70 -4.38 -1.30 1.21 0.04
O -0.79 -2.34 4.81 -0.76 -2.28 4.71 0.82 0.83 -2.36 0.16
C 0.31 0.81 -0.94 0.34 0.82 -1.01 -1.88 0.35 -4.70 0.14
C -0.30 2.08 -1.18 -0.26 2.07 -1.19 2.51 -1.03 3.50 0.04
C -0.91 2.40 -2.30 -0.95 2.36 -2.35 -2.04 -1.53 -4.36 0.18
C -1.05 1.39 -3.32 -1.04 1.40 -3.35 0.52 -0.17 1.38 -0.02
Cl -1.98 1.74 -4.70 -1.90 1.75 -4.81 -0.29 0.10 -0.48 0.02
C -0.47 0.12 -3.15 -0.45 0.15 -3.19 -0.77 1.51 -2.34 0.06
C 0.31 -0.08 -2.07 0.24 -0.13 -2.02 -0.46 0.68 3.84 0.10
H 2.48 -0.78 0.97 2.60 -0.61 0.97 0.90 0.24 0.19 0.07
H 2.59 -0.25 -0.66 2.65 -0.34 -0.64 0.80 0.25 -0.04 0.01
H 1.45 1.27 0.64 1.47 1.46 0.68 -0.51 0.42 0.50 0.04
H 0.50 -1.84 0.84 0.46 -1.81 0.93 -2.99 1.65 2.58 0.20
H -1.37 -2.75 2.38 -1.34 -2.75 2.27 0.95 1.60 -0.87 0.06
H -1.88 -1.20 2.74 -1.79 -1.08 2.73 0.03 1.05 0.01 0.06
H -0.17 2.83 -0.42 -0.19 2.81 -0.40 -0.31 0.14 0.47 0.01
H -1.49 3.29 -2.50 -1.42 3.32 -2.49 0.32 0.53 0.31 0.02
H -0.55 -0.69 -3.89 -0.53 -0.59 -3.98 -0.17 0.64 0.21 0.02
H 0.62 -1.06 -1.88 0.69 -1.11 -1.89 0.92 -1.29 0.07 0.06

Sum of the work: 6.05 eV. Energy above the relaxed shape: 5.68 eV